Car cut from silicon, H50Si44, heated, 1.5 ps at each temperature, computed

| temperature (K) | bonds left from before heating | pieces | outcome |
| --- | --- | --- | --- |
| 300 | 100% | 1 | holds its shape |
| 700 | 100% | 1 | holds its shape |
| 1100 | 100% | 1 | holds its shape |
| 1600 | 100% | 1 | holds its shape |
| 2200 | 100% | 1 | holds its shape |